Bonds broken and formed (computed, isolated molecules, 298.15 K, bond dissociation enthalpies in kJ/mol, machine-learned potential, ±2 kJ/mol):

CC(=O)Sc1cnoc1 + ClCl -> CC(=O)Sc1cnoc1Cl + Cl
Broken: C-H in CC(=O)Sc1cnoc1 500, Cl-Cl in ClCl 242
Formed: C-Cl in CC(=O)Sc1cnoc1Cl 420, H-Cl in Cl 431
ΔH = 742 - 851 = -109 kJ/mol